Bonds broken and formed, computed (gas phase, 298.15 K, bond dissociation enthalpies in kJ/mol, ±2 kJ/mol):

COCNS(=O)(=O)c1cccc(C(N)=O)c1 + hydrogen, [H][H] -> dimethyl ether, COC + NC(=O)c1cccc(S(N)(=O)=O)c1
Broken: C-N in COCNS(=O)(=O)c1cccc(C(N)=O)c1 375.8, H-H in hydrogen, [H][H] 435.4
Formed: C-H in dimethyl ether, COC 402.0, N-H in NC(=O)c1cccc(S(N)(=O)=O)c1 443.9
ΔH = 811.2 - 845.9 = -34.7 kJ/mol

CC(=O)COC(=O)c1cccc(C2CC2)c1 + chloromethane, CCl -> COC(=O)c1cccc(C2CC2)c1 + CC(=O)CCl
Broken: O-C in CC(=O)COC(=O)c1cccc(C2CC2)c1 341.7, C-Cl in chloromethane, CCl 349.7
Formed: O-C in COC(=O)c1cccc(C2CC2)c1 365.4, C-Cl in CC(=O)CCl 318.9
ΔH = 691.4 - 684.3 = 7.1 kJ/mol

C=Cc1cccc(NCC(=O)O)c1 + hydrogen chloride, Cl -> C=Cc1cc(Cl)cc(NCC(=O)O)c1 + hydrogen, [H][H]
Broken: C-H in C=Cc1cccc(NCC(=O)O)c1 470.7, Cl-H in hydrogen chloride, Cl 431.1
Formed: C-Cl in C=Cc1cc(Cl)cc(NCC(=O)O)c1 405.6, H-H in hydrogen, [H][H] 435.4
ΔH = 901.8 - 841.0 = 60.8 kJ/mol

CC(=O)OCSCCc1ccccc1 + hydrogen, [H][H] -> acetaldehyde, CC=O + OCSCCc1ccccc1
Broken: C-O in CC(=O)OCSCCc1ccccc1 402.9, H-H in hydrogen, [H][H] 435.4
Formed: C-H in acetaldehyde, CC=O 372.9, O-H in OCSCCc1ccccc1 437.0
ΔH = 838.3 - 809.9 = 28.4 kJ/mol

C=C(C)C(C)Cl + hydrogen chloride, Cl -> chloromethane, CCl + C=C(C)CCl
Broken: C-C in C=C(C)C(C)Cl 318.4, Cl-H in hydrogen chloride, Cl 431.1
Formed: C-Cl in chloromethane, CCl 349.7, C-H in C=C(C)CCl 357.5
ΔH = 749.5 - 707.2 = 42.3 kJ/mol